Calculated conformers of CC#CCO/C=C/CC(=O)O (isolated molecules, atoms numbered as in the SMILES, hydrogens last, ±0.1 kcal/mol)

conformer: shape | ΔE (kcal/mol)
1: C3-C4-O5-C6 -65°; C4-O5-C6-C7 -2°; C6-C7-C8-C9 -122°; C7-C8-C9-O10 -8°; C8-C9-O11-H21 178° | 0.00
2: C3-C4-O5-C6 73°; C4-O5-C6-C7 -3°; C6-C7-C8-C9 -123°; C7-C8-C9-O10 -11°; C8-C9-O11-H21 178° | 0.34
3: C3-C4-O5-C6 -179°; C4-O5-C6-C7 -1°; C6-C7-C8-C9 -126°; C7-C8-C9-O10 -13°; C8-C9-O11-H21 178° | 0.71
4: C3-C4-O5-C6 71°; C4-O5-C6-C7 -1°; C6-C7-C8-C9 114°; C7-C8-C9-O10 -120°; C8-C9-O11-H21 -180° | 0.74
5: C3-C4-O5-C6 -180°; C4-O5-C6-C7 1°; C6-C7-C8-C9 117°; C7-C8-C9-O10 -121°; C8-C9-O11-H21 -180° | 1.17